## Enthalpies of isomers (computed, isolated molecules, 298.15 K)

### C15H17ClSi (±0.7 kcal/mol)

isomer: enthalpy above the lowest of these (kcal/mol)
C[Si](C)(C)c1cccc(-c2ccc(Cl)cc2)c1: 0.0
C[Si](C)(C)c1ccc(-c2ccc(Cl)cc2)cc1: 0.0

### C11H20O (±0.2 kcal/mol)

CC(C)[C@H]1CCC=C[C@@H]1CCO: 0.0
CC(C)[C@H]1CCC=C[C@H]1CCO: 0.6